Computed electron affinities of radicals (gas phase, 298.15 K, from a machine-learned potential, ±0.02 eV):

radical: anion; electron affinity (eV)
[C]#Cn1ncc(O)n1: [C-]#Cn1ncc(O)n1; 3.331
C#Cn1ncc([O])n1: C#Cn1ncc([O-])n1; 2.858
[C]#Cn1nccn1: [C-]#Cn1nccn1; 3.455
[C]#Cn1ncnc1SCC1(C(=O)OC)CCCC1: [C-]#Cn1ncnc1SCC1(C(=O)OC)CCCC1; 3.530
[C]#Cn1ncnn1: [C-]#Cn1ncnn1; 3.944